Computed conformers (gas phase, atoms numbered as in the SMILES, hydrogens last, from a machine-learned potential, ±0.1 kcal/mol):

CC(C)(C)[C@H]1S[C@H](Cl)[C@](C)(C(F)(F)F)C[C@H]1O

| conformer | shape | energy above the lowest (kcal/mol) |
| --- | --- | --- |
| 1 | C1-C2-C5-S6 -171°; C7-C9-C11-F12 45°; C15-C16-O17-H35 83°; C2 on C5 equatorial; Cl8 on C7 axial; C10 on C9 axial; C11 on C9 equatorial; O17 on C16 axial | 0.00 |
| 2 | C1-C2-C5-S6 -48°; C7-C9-C11-F12 165°; C15-C16-O17-H35 -53°; C2 on C5 equatorial; Cl8 on C7 axial; C10 on C9 axial; C11 on C9 equatorial; O17 on C16 axial | 1.27 |
| 3 | C1-C2-C5-S6 179°; C7-C9-C11-F12 -48°; C15-C16-O17-H35 -167° | 6.66 |
| 4 | C1-C2-C5-S6 51°; C7-C9-C11-F12 177°; C15-C16-O17-H35 165° | 6.71 |

CC(C)(C)[C@H]1S[C@H](Cl)[C@](C)(C(F)(F)F)C[C@@H]1O

| conformer | shape | energy above the lowest (kcal/mol) |
| --- | --- | --- |
| 1 | C1-C2-C5-S6 -78°; C7-C9-C11-F12 46°; C15-C16-O17-H35 -55°; C2 on C5 equatorial; Cl8 on C7 axial; C10 on C9 axial; C11 on C9 equatorial; O17 on C16 equatorial | 0.00 |
| 2 | C1-C2-C5-S6 43°; C7-C9-C11-F12 46°; C15-C16-O17-H35 48°; C2 on C5 equatorial; Cl8 on C7 axial; C10 on C9 axial; C11 on C9 equatorial; O17 on C16 equatorial | 0.32 |
| 3 | C1-C2-C5-S6 169°; C7-C9-C11-F12 47°; C15-C16-O17-H35 -67° | 3.33 |
| 4 | C1-C2-C5-S6 179°; C7-C9-C11-F12 -46°; C15-C16-O17-H35 -54° | 4.99 |